Computed geometry and vibrations (gas phase, Å, at the energy minimum):

**CO[C@H](Br)CCCO, C5H11BrO2**

19
CO[C@H](Br)CCCO C5H11BrO2
C 0.217 2.715 1.455
O 0.956 1.603 0.974
C 0.183 0.553 0.568
Br -0.642 -0.365 2.167
C 1.056 -0.428 -0.179
C 0.397 -1.715 -0.657
C -0.738 -1.529 -1.647
O -1.862 -0.850 -1.103
H 0.935 3.509 1.634
H -0.516 3.038 0.713
H -0.294 2.459 2.384
H -0.703 0.862 0.019
H 1.907 -0.659 0.463
H 1.445 0.125 -1.039
H 0.041 -2.292 0.199
H 1.164 -2.324 -1.141
H -1.039 -2.503 -2.043
H -0.409 -0.919 -2.489
H -2.100 -1.281 -0.278

Vibrational wavenumbers, cm⁻¹: 57, 90, 116, 136, 182, 199, 245, 310, 320, 342, 410, 481, 512, 570, 828, 873, 920, 1000, 1023, 1054, 1115, 1134, 1152, 1184, 1188, 1226, 1250, 1289, 1315, 1350, 1382, 1402, 1423, 1434, 1477, 1485, 1487, 1499, 1516, 1522, 3020, 3027, 3032, 3042, 3077, 3090, 3095, 3102, 3120, 3162, 3818
Zero-point energy: 101.6 kcal/mol
Entropy at 298.15 K (vibrations below 60 cm^-1 counted as 60): 417.3 J/(mol K)
Rotational constants (GHz): 1.657, 0.966, 0.768

**CO[C@H](Br)CCN, C4H10BrNO**

17
CO[C@H](Br)CCN C4H10BrNO
C -1.555 -1.969 -0.469
O -1.255 -0.714 0.119
C 0.004 -0.635 0.650
Br 0.140 -1.718 2.332
C 0.322 0.800 0.984
C 0.399 1.658 -0.272
N 1.479 1.182 -1.136
H -2.532 -1.871 -0.929
H -1.579 -2.749 0.293
H -0.812 -2.222 -1.228
H 0.751 -1.096 0.006
H -0.448 1.179 1.656
H 1.273 0.831 1.517
H -0.537 1.571 -0.822
H 0.507 2.705 0.029
H 2.376 1.375 -0.710
H 1.467 1.672 -2.020

Vibrational wavenumbers, cm⁻¹: 54, 102, 142, 178, 193, 243, 253, 275, 376, 455, 522, 674, 807, 875, 916, 984, 1028, 1094, 1107, 1151, 1184, 1187, 1216, 1256, 1305, 1331, 1373, 1421, 1429, 1476, 1484, 1499, 1516, 1521, 1661, 3001, 3025, 3060, 3096, 3099, 3102, 3120, 3158, 3504, 3592
Zero-point energy: 91.6 kcal/mol
Entropy at 298.15 K (vibrations below 60 cm^-1 counted as 60): 397.5 J/(mol K)
Rotational constants (GHz): 2.483, 0.981, 0.779

**CO[C@H](Br)CCc1ccc(N)cc1, C10H14BrNO**

27
CO[C@H](Br)CCc1ccc(N)cc1 C10H14BrNO
C 2.301 0.471 -2.396
O 1.698 -0.760 -2.032
C 1.818 -1.062 -0.702
Br 3.698 -1.584 -0.249
C 0.907 -2.211 -0.351
C -0.564 -1.856 -0.602
C -0.996 -0.626 0.149
C -1.194 -0.661 1.530
C -1.536 0.480 2.242
C -1.688 1.704 1.587
N -2.094 2.842 2.291
C -1.497 1.749 0.206
C -1.155 0.599 -0.496
H 1.904 1.285 -1.784
H 2.057 0.642 -3.439
H 3.383 0.416 -2.271
H 1.661 -0.188 -0.070
H 1.196 -3.078 -0.946
H 1.063 -2.458 0.699
H -0.717 -1.705 -1.670
H -1.175 -2.710 -0.303
H -1.080 -1.598 2.061
H -1.693 0.424 3.311
H -1.826 3.710 1.857
H -1.839 2.832 3.265
H -1.624 2.687 -0.320
H -1.007 0.656 -1.567

Vibrational wavenumbers, cm⁻¹: 28, 34, 40, 112, 130, 148, 187, 191, 267, 271, 285, 313, 373, 405, 416, 423, 476, 512, 556, 637, 652, 674, 736, 740, 819, 832, 849, 861, 939, 955, 971, 979, 1034, 1053, 1092, 1102, 1143, 1164, 1185, 1187, 1198, 1217, 1233, 1241, 1300, 1304, 1334, 1353, 1366, 1370, 1420, 1471, 1478, 1483, 1495, 1499, 1515, 1560, 1633, 1658, 1676, 3021, 3050, 3062, 3075, 3097, 3103, 3120, 3159, 3163, 3165, 3180, 3183, 3565, 3667
Zero-point energy: 141.8 kcal/mol
Entropy at 298.15 K (vibrations below 60 cm^-1 counted as 60): 490.5 J/(mol K)
Rotational constants (GHz): 1.059, 0.264, 0.260

**COC[C@H](Br)CCB(O)O, C5H12BBrO3**

22
COC[C@H](Br)CCB(O)O C5H12BBrO3
C 0.776 -2.148 -1.078
O 0.686 -0.740 -1.009
C 1.443 -0.227 0.066
C 1.333 1.282 -0.001
Br 2.230 1.978 1.594
C -0.092 1.804 -0.091
C -1.062 1.168 0.913
B -1.679 -0.218 0.476
O -1.518 -1.312 1.276
O -2.465 -0.376 -0.634
H 0.434 -2.603 -0.145
H 0.140 -2.471 -1.896
H 1.806 -2.462 -1.270
H 2.491 -0.531 -0.014
H 1.050 -0.598 1.018
H 1.925 1.668 -0.826
H -0.422 1.613 -1.116
H -0.060 2.886 0.033
H -1.904 1.853 1.052
H -0.583 1.087 1.890
H -2.001 -2.067 0.931
H -2.527 0.413 -1.171

Vibrational wavenumbers, cm⁻¹: 48, 67, 78, 124, 138, 148, 159, 221, 270, 289, 313, 356, 402, 434, 491, 542, 583, 636, 660, 753, 832, 900, 943, 992, 1016, 1019, 1041, 1077, 1139, 1144, 1174, 1185, 1218, 1224, 1241, 1270, 1300, 1367, 1379, 1401, 1426, 1431, 1475, 1479, 1488, 1500, 1516, 1532, 3004, 3010, 3025, 3031, 3052, 3068, 3086, 3090, 3118, 3145, 3846, 3894
Zero-point energy: 114.1 kcal/mol
Entropy at 298.15 K (vibrations below 60 cm^-1 counted as 60): 461.9 J/(mol K)
Rotational constants (GHz): 1.450, 0.516, 0.446

**COC[C@H](Br)CCC(C)(C)C, C9H19BrO**

30
COC[C@H](Br)CCC(C)(C)C C9H19BrO
C 1.308 0.747 3.592
O 1.072 1.269 2.303
C -0.287 1.597 2.123
C -0.436 2.139 0.716
Br -2.333 2.575 0.481
C 0.049 1.205 -0.379
C -0.532 -0.200 -0.309
C -0.172 -1.123 -1.483
C -0.766 -0.601 -2.790
C -0.767 -2.499 -1.189
C 1.343 -1.256 -1.625
H 2.367 0.517 3.660
H 0.727 -0.166 3.757
H 1.045 1.474 4.365
H -0.919 0.713 2.260
H -0.602 2.353 2.849
H 0.064 3.100 0.638
H 1.135 1.162 -0.278
H -0.172 1.670 -1.340
H -1.622 -0.138 -0.244
H -0.184 -0.680 0.611
H -0.332 0.355 -3.080
H -1.846 -0.471 -2.703
H -0.575 -1.308 -3.599
H -1.851 -2.439 -1.084
H -0.359 -2.909 -0.264
H -0.544 -3.199 -1.996
H 1.805 -0.310 -1.905
H 1.794 -1.589 -0.688
H 1.589 -1.987 -2.397

Vibrational wavenumbers, cm⁻¹: 20, 39, 71, 107, 126, 132, 159, 212, 229, 250, 271, 277, 283, 309, 337, 338, 400, 413, 418, 481, 565, 655, 770, 783, 915, 936, 950, 952, 959, 975, 995, 1020, 1045, 1072, 1113, 1138, 1169, 1183, 1194, 1216, 1232, 1242, 1261, 1293, 1300, 1330, 1357, 1372, 1401, 1403, 1408, 1429, 1430, 1476, 1482, 1487, 1490, 1493, 1495, 1500, 1512, 1515, 1515, 1525, 1529, 2996, 3002, 3015, 3021, 3024, 3030, 3041, 3049, 3056, 3060, 3096, 3097, 3098, 3101, 3104, 3108, 3111, 3118, 3143
Zero-point energy: 169.0 kcal/mol
Entropy at 298.15 K (vibrations below 60 cm^-1 counted as 60): 501.6 J/(mol K)
Rotational constants (GHz): 0.778, 0.482, 0.333

**COC[C@H](Br)CCSC, C6H13BrOS**

22
COC[C@H](Br)CCSC C6H13BrOS
C 3.699 -0.339 -0.958
O 2.312 -0.384 -0.705
C 1.738 0.902 -0.758
C 0.252 0.743 -0.515
Br -0.550 2.514 -0.738
C -0.064 0.187 0.859
C -1.541 -0.061 1.121
S -2.191 -1.309 -0.015
C -3.923 -1.220 0.462
H 3.905 0.079 -1.947
H 4.216 0.265 -0.207
H 4.068 -1.359 -0.915
H 2.176 1.555 0.007
H 1.911 1.360 -1.737
H -0.196 0.138 -1.298
H 0.491 -0.749 0.955
H 0.321 0.875 1.615
H -2.110 0.860 0.991
H -1.679 -0.412 2.144
H -4.466 -1.928 -0.159
H -4.051 -1.495 1.507
H -4.317 -0.221 0.290

Vibrational wavenumbers, cm⁻¹: 30, 40, 71, 87, 110, 152, 167, 197, 223, 235, 276, 301, 358, 407, 531, 658, 707, 754, 832, 918, 963, 983, 992, 1001, 1054, 1104, 1134, 1155, 1175, 1186, 1211, 1232, 1244, 1292, 1322, 1344, 1361, 1405, 1422, 1477, 1479, 1482, 1486, 1492, 1501, 1512, 1526, 2987, 3000, 3036, 3038, 3041, 3046, 3057, 3086, 3099, 3125, 3127, 3146, 3147
Zero-point energy: 116.5 kcal/mol
Entropy at 298.15 K (vibrations below 60 cm^-1 counted as 60): 471.5 J/(mol K)
Rotational constants (GHz): 0.968, 0.563, 0.383